# AlP clusters by size (errors not measured), calculated

units  neighbours per atom  mean bond (Å)  binding energy per unit, from single units (kJ/mol)
2      2.5                  2.41           251
3      3.7                  2.48           314
4      3.0                  2.35           365
5      2.8                  2.34           386
6      3.0                  2.33           421
8      3.0                  2.32           442